## Computed enthalpies of isomers (isolated molecules, 298.15 K)

### C6H11NOSi (±0.8 kJ/mol)

{"isomer": "O=C1N[C@H]([SiH3])[C@@H]1C1CC1", "delta_h_relative_to_the_lowest_isomer_listed_kj_per_mol": 1.7}
{"isomer": "O=C1N[C@H]([SiH3])[C@H]1C1CC1", "delta_h_relative_to_the_lowest_isomer_listed_kj_per_mol": 0.0}

### C15H27ClN2O2 (±1.3 kJ/mol)

{"isomer": "CC(C)(C)[C@H]1CCN[C@H]2C[C@@H](Cl)C[C@@]21C(C)(C)[N+](=O)[O-]", "delta_h_relative_to_the_lowest_isomer_listed_kj_per_mol": 32.0}
{"isomer": "CC(C)(C)[C@H]1CCN[C@@H]2C[C@H](Cl)C[C@]21C(C)(C)[N+](=O)[O-]", "delta_h_relative_to_the_lowest_isomer_listed_kj_per_mol": 23.3}
{"isomer": "CC(C)(C)[C@H]1CCN[C@H]2C[C@H](Cl)C[C@@]21C(C)(C)[N+](=O)[O-]", "delta_h_relative_to_the_lowest_isomer_listed_kj_per_mol": 22.7}
{"isomer": "CC(C)(C)[C@H]1CCN[C@H]2C[C@@H](Cl)C[C@]21C(C)(C)[N+](=O)[O-]", "delta_h_relative_to_the_lowest_isomer_listed_kj_per_mol": 0.0}

### C5H10NOPS (±1.7 kJ/mol)

{"isomer": "CP(C)CC(=S)C(N)=O", "delta_h_relative_to_the_lowest_isomer_listed_kj_per_mol": 0.0}
{"isomer": "CP(C)[C@H]1C(=O)N[C@@H]1S", "delta_h_relative_to_the_lowest_isomer_listed_kj_per_mol": 42.6}

### C10H19NOS (±1 kJ/mol)

{"isomer": "CCN1CC[C@H]2CCSC[C@@]2(O)C1", "delta_h_relative_to_the_lowest_isomer_listed_kj_per_mol": 3.5}
{"isomer": "CCN1CC[C@H]2CCSC[C@]2(O)C1", "delta_h_relative_to_the_lowest_isomer_listed_kj_per_mol": 0.0}

### C14H21NO (±1.1 kJ/mol)

{"isomer": "CO/C(CCc1ccccc1)=N/CC(C)C", "delta_h_relative_to_the_lowest_isomer_listed_kj_per_mol": 0.0}
{"isomer": "CO/C(CCc1ccccc1)=N\\CC(C)C", "delta_h_relative_to_the_lowest_isomer_listed_kj_per_mol": 22.3}

### C12H18N2O4Si (±1.2 kJ/mol)

{"isomer": "C#C[C@H](C)OC[Si@](C)(CC(=O)O)c1cnoc1NC", "delta_h_relative_to_the_lowest_isomer_listed_kj_per_mol": 0.0}
{"isomer": "C#C[C@H](C)OC[Si@@](C)(CC(=O)O)c1cnoc1NC", "delta_h_relative_to_the_lowest_isomer_listed_kj_per_mol": 0.8}

### C10H8F2O2 (±3 kJ/mol)

{"isomer": "O=C(CF)CC(=O)c1ccc(F)cc1", "delta_h_relative_to_the_lowest_isomer_listed_kj_per_mol": 81.0}
{"isomer": "O=C(F)CCC(=O)c1ccc(F)cc1", "delta_h_relative_to_the_lowest_isomer_listed_kj_per_mol": 0.0}
{"isomer": "O=C(/C=C(\\O)F)Cc1ccc(F)cc1", "delta_h_relative_to_the_lowest_isomer_listed_kj_per_mol": 46.9}
{"isomer": "O=C(CC(=O)C(F)F)c1ccccc1", "delta_h_relative_to_the_lowest_isomer_listed_kj_per_mol": 71.0}
{"isomer": "C=C/C=C(/C(=O)C(F)F)c1ccco1", "delta_h_relative_to_the_lowest_isomer_listed_kj_per_mol": 225.1}
{"isomer": "Cc1ccc(C(=O)C(=O)C(F)F)cc1", "delta_h_relative_to_the_lowest_isomer_listed_kj_per_mol": 89.0}

### C8H11NO (±0.8 kJ/mol)

{"isomer": "N#C[C@H]1CCCC[C@@H]1C=O", "delta_h_relative_to_the_lowest_isomer_listed_kj_per_mol": 0.0}
{"isomer": "N#C[C@H]1CCCC[C@H]1C=O", "delta_h_relative_to_the_lowest_isomer_listed_kj_per_mol": 3.5}